Electron affinities of radicals (calculated, gas phase, 298.15 K, ±2 kJ/mol)

| radical | anion | electron affinity (kJ/mol) |
| --- | --- | --- |
| [CH2]S(=O)C(=CC=C)C(=O)C#CC | C=CC=C(C(=O)C#CC)S([CH2-])=O | 210 |